Geometry (computed, gas phase, Å, at the energy minimum)

22
C7H11ClO3
H -1.2730 -0.0251 2.8209
H -0.2556 -1.7185 0.9055
H -1.5991 -0.6397 0.5017
C -0.3009 0.3718 -1.4733
C 1.7456 -1.6841 -0.7860
H -1.8688 1.5566 -0.5371
C -1.6518 1.0468 -1.4732
O 0.2462 0.0449 -2.5009
H 1.5703 1.4883 0.9900
C -0.5649 -0.6791 0.8393
H 2.6138 -1.7323 -1.4305
O 1.6476 -0.4111 -0.2653
H 0.3246 2.3475 0.0510
H 0.4936 -0.1960 2.6668
C -0.4279 0.0864 2.1484
C 0.5324 1.4639 0.6504
C 0.3454 0.1256 -0.1116
H -1.6915 1.7438 -2.3059
H -2.4163 0.2870 -1.6368
Cl 2.0461 -2.9114 0.5150
O -0.3680 1.4453 1.7374
H 0.8522 -2.0108 -1.3059

Structure: CC(=O)[C@]1(OCCl)CCOC1